Calculated deprotonation enthalpy by substituent (isolated molecules, 298.15 K, machine-learned potential, ±2 kJ/mol)

substituent: molecule | product | deprotonation enthalpy (kJ/mol)
- peroxycarboxy: CSCOC(=O)CC(=O)OO | CSCOC(=O)[CH-]C(=O)OO | 1390
- carboxy: CSCOC(=O)CC(=O)O | CSCOC(=O)[CH-]C(=O)O | 1390
- nitro: CSCOC(=O)C[N+](=O)[O-] | CSCOC(=O)[CH-][N+](=O)[O-] | 1394
- cyano: CSCOC(=O)CC#N | CSCOC(=O)[CH-]C#N | 1401
- acetyl: CSCOC(=O)CC(C)=O | CSCOC(=O)[CH-]C(C)=O | 1420
- carbamoyl: CSCOC(=O)CC(N)=O | CSCOC(=O)[CH-]C(N)=O | 1425
- methoxycarbonyl: COC(=O)CC(=O)OCSC | COC(=O)[CH-]C(=O)OCSC | 1433
- nitroamino: CSCOC(=O)CN[N+](=O)[O-] | CSCOC(=O)[CH-]N[N+](=O)[O-] | 1438
- phenyl: CSCOC(=O)Cc1ccccc1 | CSCOC(=O)[CH-]c1ccccc1 | 1461
- vinyl: C=CCC(=O)OCSC | C=C[CH-]C(=O)OCSC | 1461
- mercapto: CSCOC(=O)CS | CSCOC(=O)[CH-]S | 1472
- acetamido: CSCOC(=O)CNC(C)=O | CSCOC(=O)[CH-]NC(C)=O | 1477
- methylthio: CSCOC(=O)CSC | CS[CH-]C(=O)OCSC | 1480
- chloro: CSCOC(=O)CCl | CSCOC(=O)[CH-]Cl | 1482
- hydroxymethyl: CSCOC(=O)CCO | CSCOC(=O)[CH-]CO | 1506
- aminomethyl: CSCOC(=O)CCN | CSCOC(=O)[CH-]CN | 1507
- cyclopropyl: CSCOC(=O)CC1CC1 | CSCOC(=O)[CH-]C1CC1 | 1517
- hydroxy: CSCOC(=O)CO | CSCOC(=O)[CH-]O | 1519
- benzyl: CSCOC(=O)CCc1ccccc1 | CSCOC(=O)[CH-]Cc1ccccc1 | 1521
- methyl: CCC(=O)OCSC | C[CH-]C(=O)OCSC | 1529